# Bonds broken and formed, calculated (isolated molecules, 298.15 K, bond dissociation enthalpies in kJ/mol, machine-learned potential, ±2 kJ/mol)

Fc1ncncc1CCC(F)F + hydrogen ([H][H]) → CCc1cncnc1F + FCF
Broken: C-C in Fc1ncncc1CCC(F)F 402.7, H-H in hydrogen ([H][H]) 435.4
Formed: C-H in CCc1cncnc1F 428.7, C-H in FCF 425.1
ΔH = 838.1 - 853.8 = -15.7 kJ/mol